# Calculated conformers (isolated molecules, atoms numbered as in the SMILES, hydrogens last, ±0.4 kJ/mol)

## OC[C@H](Cl)c1cccc2cccc(CCCc3cscn3)c12

conformer: shape | energy above the lowest (kJ/mol)
1: H23-O1-C2-C3 60°; O1-C2-C3-Cl4 -62°; C2-C3-C5-C6 56°; C12-C13-C14-C15 -97°; C13-C14-C15-C16 -165° | 0.00
2: H23-O1-C2-C3 62°; O1-C2-C3-Cl4 -64°; C2-C3-C5-C6 42°; C12-C13-C14-C15 -87°; C13-C14-C15-C16 -170° | 3.48
3: H23-O1-C2-C3 59°; O1-C2-C3-Cl4 -63°; C2-C3-C5-C6 76°; C12-C13-C14-C15 -15°; C13-C14-C15-C16 -169° | 3.75
4: H23-O1-C2-C3 162°; O1-C2-C3-Cl4 -177°; C2-C3-C5-C6 52°; C12-C13-C14-C15 -91°; C13-C14-C15-C16 175° | 8.08
5: H23-O1-C2-C3 -66°; O1-C2-C3-Cl4 -179°; C2-C3-C5-C6 48°; C12-C13-C14-C15 -104°; C13-C14-C15-C16 70° | 9.85

## OC[C@](F)(/C=N\O)c1nnsc1Cl

1: H14-O1-C2-C3 -72°; O1-C2-C3-F4 -60°; C2-C3-C5-N6 -74°; C5-N6-O7-H18 -179°; C2-C3-C8-N9 0°; hydrogen bond O1-H···N9 2.13 Å | 0.00
2: H14-O1-C2-C3 -66°; O1-C2-C3-F4 60°; C2-C3-C5-N6 -73°; C5-N6-O7-H18 180°; C2-C3-C8-N9 1° | 3.18
3: H14-O1-C2-C3 68°; O1-C2-C3-F4 175°; C2-C3-C5-N6 -90°; C5-N6-O7-H18 178°; C2-C3-C8-N9 9°; hydrogen bond O1-H···N9 2.20 Å | 4.13
4: H14-O1-C2-C3 83°; O1-C2-C3-F4 68°; C2-C3-C5-N6 -68°; C5-N6-O7-H18 -178°; C2-C3-C8-N9 -3° | 8.43
5: H14-O1-C2-C3 59°; O1-C2-C3-F4 -53°; C2-C3-C5-N6 -70°; C5-N6-O7-H18 -179°; C2-C3-C8-N9 12° | 10.20

18
OC[C@](F)(/C=N\O)c1nnsc1Cl conformer 1, 0.00 kJ/mol
O 2.5535 -0.6538 0.2589
C 1.7378 0.3166 -0.3374
C 0.3543 -0.2143 -0.7237
F 0.5252 -1.2515 -1.6372
C -0.4151 0.8547 -1.4631
N -0.9527 1.9056 -0.9846
O -0.7927 1.9826 0.4036
C -0.4040 -0.7756 0.4475
N 0.1429 -0.7812 1.6951
N -0.6086 -1.2864 2.6123
S -2.0717 -1.8091 1.9850
C -1.6605 -1.3264 0.4154
Cl -2.6812 -1.5012 -0.9289
H 2.1953 -0.8149 1.1380
H 1.5969 1.1943 0.2956
H 2.2268 0.6227 -1.2607
H -0.5015 0.7365 -2.5349
H -1.2449 2.8015 0.6192

18
OC[C@](F)(/C=N\O)c1nnsc1Cl conformer 2, 3.18 kJ/mol
O 1.1061 -1.9139 1.7288
C 1.2396 -0.7482 0.9489
C -0.1325 -0.1607 0.6355
F -0.7229 0.1403 1.8743
C -1.0453 -1.1796 -0.0035
N -0.9780 -1.6297 -1.1920
O 0.0792 -1.0464 -1.9018
C -0.0396 1.1213 -0.1387
N 1.1743 1.6267 -0.4928
N 1.1238 2.7342 -1.1459
S -0.4632 3.2484 -1.3673
C -1.0884 1.9074 -0.5460
Cl -2.7463 1.6320 -0.3033
H 0.7461 -1.6569 2.5805
H 1.8331 0.0169 1.4511
H 1.7335 -1.0235 0.0223
H -1.8348 -1.5926 0.6079
H 0.0154 -1.4757 -2.7578

18
OC[C@](F)(/C=N\O)c1nnsc1Cl conformer 3, 4.13 kJ/mol
O 1.6254 -0.7564 -1.4703
C 1.4830 -1.1702 -0.1412
C 0.1483 -0.7403 0.4809
F 0.1224 -1.3253 1.7514
C -1.0207 -1.3379 -0.2618
N -1.6832 -0.8813 -1.2484
O -1.2542 0.3815 -1.6571
C 0.0682 0.7456 0.6750
N 1.0252 1.5543 0.1452
N 0.8530 2.8126 0.3706
S -0.5267 3.0854 1.2800
C -0.8998 1.4364 1.3584
Cl -2.2741 0.8072 2.1275
H 1.7040 0.2036 -1.4562
H 1.5078 -2.2583 -0.1298
H 2.2814 -0.7969 0.5046
H -1.3316 -2.3179 0.0771
H -1.8283 0.5578 -2.4060

18
OC[C@](F)(/C=N\O)c1nnsc1Cl conformer 4, 8.43 kJ/mol
O -0.8948 -2.5969 0.4370
C 0.1818 -1.6932 0.3228
C -0.2509 -0.2667 0.6650
F -0.5402 -0.2246 2.0290
C -1.5441 0.1021 -0.0238
N -1.7317 0.2674 -1.2724
O -0.5434 0.0865 -1.9948
C 0.8519 0.7231 0.4113
N 2.0793 0.2992 -0.0002
N 2.9450 1.2376 -0.1617
S 2.2944 2.7462 0.1989
C 0.7854 2.0835 0.5832
Cl -0.5494 3.0019 1.0910
H -1.4088 -2.5589 -0.3716
H 0.6303 -1.7040 -0.6677
H 0.9330 -1.9886 1.0510
H -2.4205 0.2127 0.5991
H -0.8171 0.2727 -2.8959

## OCC(F)(F)[C@H]1NC[C@H](CO[C@H]2CCNC2)CO1

1: H19-O1-C2-C3 50°; O1-C2-C3-F4 173°; C2-C3-C6-N7 56°; C8-C9-C10-O11 172°; C9-C10-O11-C12 165°; C3 on C6 axial; C10 on C9 axial; hydrogen bond O1-H···N7 1.99 Å | 0.00
2: H19-O1-C2-C3 61°; O1-C2-C3-F4 59°; C2-C3-C6-N7 -65°; C8-C9-C10-O11 59°; C9-C10-O11-C12 84°; C3 on C6 equatorial; C10 on C9 equatorial | 2.48
3: H19-O1-C2-C3 -51°; O1-C2-C3-F4 -52°; C2-C3-C6-N7 -172°; C8-C9-C10-O11 -54°; C9-C10-O11-C12 175°; hydrogen bond O1-H···O18 1.97 Å | 3.50
4: H19-O1-C2-C3 -65°; O1-C2-C3-F4 58°; C2-C3-C6-N7 178°; C8-C9-C10-O11 175°; C9-C10-O11-C12 175°; C3 on C6 axial; C10 on C9 axial | 5.94
5: H19-O1-C2-C3 63°; O1-C2-C3-F4 -173°; C2-C3-C6-N7 68°; C8-C9-C10-O11 176°; C9-C10-O11-C12 -74°; C3 on C6 axial; C10 on C9 axial | 11.16

## OCC(F)(F)[C@H]1NC[C@H](CO[C@@H]2CCNC2)CO1

1: H19-O1-C2-C3 65°; O1-C2-C3-F4 -58°; C2-C3-C6-N7 66°; C8-C9-C10-O11 179°; C9-C10-O11-C12 -174°; C3 on C6 equatorial; C10 on C9 equatorial | 0.00
2: H19-O1-C2-C3 51°; O1-C2-C3-F4 54°; C2-C3-C6-N7 -67°; C8-C9-C10-O11 -180°; C9-C10-O11-C12 -174°; C3 on C6 equatorial; C10 on C9 equatorial; hydrogen bond O1-H···O18 2.00 Å | 7.36
3: H19-O1-C2-C3 48°; O1-C2-C3-F4 174°; C2-C3-C6-N7 62°; C8-C9-C10-O11 -179°; C9-C10-O11-C12 -84°; C3 on C6 equatorial; C10 on C9 equatorial; hydrogen bond O1-H···N7 2.02 Å | 8.76
4: H19-O1-C2-C3 -175°; O1-C2-C3-F4 -65°; C2-C3-C6-N7 -75°; C8-C9-C10-O11 179°; C9-C10-O11-C12 -179°; C3 on C6 equatorial; C10 on C9 equatorial; hydrogen bond N7-H···O1 2.16 Å | 8.80
5: H19-O1-C2-C3 -55°; O1-C2-C3-F4 56°; C2-C3-C6-N7 61°; C8-C9-C10-O11 -63°; C9-C10-O11-C12 179°; C3 on C6 equatorial; C10 on C9 equatorial; hydrogen bond N7-H···O1 2.18 Å | 16.09

## OC[C@H](F)[C@H]1CCC[C@H](F)[C@H]1Br

1: H13-O1-C2-C3 60°; O1-C2-C3-F4 -169°; C2-C3-C5-C6 173°; C3 on C5 equatorial; F10 on C9 axial; Br12 on C11 axial | 0.00
2: H13-O1-C2-C3 63°; O1-C2-C3-F4 -67°; C2-C3-C5-C6 -59°; C3 on C5 equatorial; F10 on C9 axial; Br12 on C11 axial | 3.59
3: H13-O1-C2-C3 172°; O1-C2-C3-F4 -64°; C2-C3-C5-C6 179°; C3 on C5 equatorial; F10 on C9 axial; Br12 on C11 axial | 4.88
4: H13-O1-C2-C3 -64°; O1-C2-C3-F4 65°; C2-C3-C5-C6 93°; C3 on C5 equatorial; F10 on C9 axial; Br12 on C11 axial | 5.31
5: H13-O1-C2-C3 175°; O1-C2-C3-F4 -173°; C2-C3-C5-C6 80°; C3 on C5 equatorial; F10 on C9 axial; Br12 on C11 axial | 7.83

## OC[C@H](F)[C@@H]1CCC[C@H](F)[C@H]1Br

1: H13-O1-C2-C3 53°; O1-C2-C3-F4 -58°; C2-C3-C5-C6 -62°; C3 on C5 axial; F10 on C9 axial; Br12 on C11 axial | 0.00
2: H13-O1-C2-C3 56°; O1-C2-C3-F4 -61°; C2-C3-C5-C6 61°; C3 on C5 equatorial; F10 on C9 equatorial; Br12 on C11 equatorial | 0.34
3: H13-O1-C2-C3 59°; O1-C2-C3-F4 -177°; C2-C3-C5-C6 57°; C3 on C5 equatorial; F10 on C9 equatorial; Br12 on C11 equatorial | 2.76
4: H13-O1-C2-C3 -163°; O1-C2-C3-F4 75°; C2-C3-C5-C6 -56°; C3 on C5 axial; F10 on C9 axial; Br12 on C11 axial | 5.49
5: H13-O1-C2-C3 76°; O1-C2-C3-F4 -157°; C2-C3-C5-C6 -56°; C3 on C5 axial; F10 on C9 axial; Br12 on C11 axial | 7.98